# Deprotonation enthalpies, calculated (gas phase, 298.15 K, machine-learned potential, ±0.02 eV)

## CCSC(=O)CC(C)(C)C

| ion formed | atom | deprotonation enthalpy (eV) |
| --- | --- | --- |
| CCSC(=O)[CH-]C(C)(C)C | C | 15.575 |

## CCC1CN(C(C)=O)C1

| ion formed | atom | deprotonation enthalpy (eV) |
| --- | --- | --- |
| [CH2-]C(=O)N1CC(CC)C1 | C | 16.255 |

## CCCC(N)(O)c1cccs1

| ion formed | atom | deprotonation enthalpy (eV) |
| --- | --- | --- |
| CCCC(N)([O-])c1cccs1 | O | 15.605 |
| CCCC([NH-])(O)c1cccs1 | N | 16.231 |

## COc1nc2ccc(C(=O)O)cc2[nH]1

| ion formed | atom | deprotonation enthalpy (eV) |
| --- | --- | --- |
| COc1nc2ccc(C(=O)O)cc2[n-]1 | N | 14.412 |
| COc1nc2ccc(C(=O)[O-])cc2[nH]1 | O | 14.809 |

## NC(=O)C1CCC(F)C1

| ion formed | atom | deprotonation enthalpy (eV) |
| --- | --- | --- |
| [NH-]C(=O)C1CCC(F)C1 | N | 15.434 |
| NC(=O)[C-]1CCC(F)C1 | C | 16.101 |

## O=C(CCc1ccccc1)OCBr

| ion formed | atom | deprotonation enthalpy (eV) |
| --- | --- | --- |
| O=C([CH-]Cc1ccccc1)OCBr | C | 15.318 |

## C=C(C)CC(C)OC(=O)CC1CCC1

| ion formed | atom | deprotonation enthalpy (eV) |
| --- | --- | --- |
| C=C(C)CC(C)OC(=O)[CH-]C1CCC1 | C | 15.873 |